# Conformers, computed (isolated molecules, atoms numbered as in the SMILES, hydrogens last, ±0.4 kJ/mol)

## CC(=O)OCOC(=O)Cc1ccc(C#N)cc1

| conformer | shape | energy above the lowest (kJ/mol) |
| --- | --- | --- |
| 1 | C1-C2-O4-C5 173°; C2-O4-C5-O6 -74°; O4-C5-O6-C7 -75°; C5-O6-C7-O8 -16°; O6-C7-C9-C10 -76° | 0.00 |
| 2 | C1-C2-O4-C5 -179°; C2-O4-C5-O6 81°; O4-C5-O6-C7 85°; C5-O6-C7-O8 0°; O6-C7-C9-C10 -74° | 6.43 |
| 3 | C1-C2-O4-C5 178°; C2-O4-C5-O6 -83°; O4-C5-O6-C7 -82°; C5-O6-C7-O8 -2°; O6-C7-C9-C10 173° | 8.32 |
| 4 | C1-C2-O4-C5 179°; C2-O4-C5-O6 -82°; O4-C5-O6-C7 -83°; C5-O6-C7-O8 -2°; O6-C7-C9-C10 179° | 8.34 |
| 5 | C1-C2-O4-C5 177°; C2-O4-C5-O6 -82°; O4-C5-O6-C7 -82°; C5-O6-C7-O8 -2°; O6-C7-C9-C10 -175° | 8.38 |

## CC(C)(C)CC(=O)OCC(F)(F)F

| conformer | shape | energy above the lowest (kJ/mol) |
| --- | --- | --- |
| 1 | C1-C2-C5-C6 177°; C2-C5-C6-O7 81°; C5-C6-O8-C9 178°; C6-O8-C9-C10 -103°; O8-C9-C10-F11 62° | 0.00 |
| 2 | C1-C2-C5-C6 -55°; C2-C5-C6-O7 -78°; C5-C6-O8-C9 -178°; C6-O8-C9-C10 180°; O8-C9-C10-F11 180° | 0.33 |
| 3 | C1-C2-C5-C6 180°; C2-C5-C6-O7 1°; C5-C6-O8-C9 -180°; C6-O8-C9-C10 180°; O8-C9-C10-F11 -180° | 1.94 |
| 4 | C1-C2-C5-C6 -174°; C2-C5-C6-O7 -76°; C5-C6-O8-C9 179°; C6-O8-C9-C10 -104°; O8-C9-C10-F11 -62° | 2.01 |
| 5 | C1-C2-C5-C6 -55°; C2-C5-C6-O7 -34°; C5-C6-O8-C9 179°; C6-O8-C9-C10 143°; O8-C9-C10-F11 59° | 4.35 |

## CC(C)(C)CC(=O)OCC(N)=O

| conformer | shape | energy above the lowest (kJ/mol) |
| --- | --- | --- |
| 1 | C1-C2-C5-C6 -179°; C2-C5-C6-O7 -83°; C5-C6-O8-C9 178°; C6-O8-C9-C10 87°; O8-C9-C10-N11 -59°; hydrogen bond N11-H···O7 2.06 Å | 0.00 |
| 2 | C1-C2-C5-C6 62°; C2-C5-C6-O7 -83°; C5-C6-O8-C9 -178°; C6-O8-C9-C10 168°; O8-C9-C10-N11 -8° | 0.32 |
| 3 | C1-C2-C5-C6 67°; C2-C5-C6-O7 -78°; C5-C6-O8-C9 -174°; C6-O8-C9-C10 -88°; O8-C9-C10-N11 58°; hydrogen bond N11-H···O7 2.06 Å | 1.10 |
| 4 | C1-C2-C5-C6 -61°; C2-C5-C6-O7 0°; C5-C6-O8-C9 -180°; C6-O8-C9-C10 -177°; O8-C9-C10-N11 2° | 1.60 |
| 5 | C1-C2-C5-C6 172°; C2-C5-C6-O7 40°; C5-C6-O8-C9 -178°; C6-O8-C9-C10 -177°; O8-C9-C10-N11 1° | 2.66 |

## CC(C)(C)CC(=O)OCC1CC1

| conformer | shape | energy above the lowest (kJ/mol) |
| --- | --- | --- |
| 1 | C1-C2-C5-C6 -173°; C2-C5-C6-O7 -78°; C5-C6-O8-C9 -175°; C6-O8-C9-C10 93°; O8-C9-C10-C11 -86° | 0.00 |
| 2 | C1-C2-C5-C6 -177°; C2-C5-C6-O7 -80°; C5-C6-O8-C9 -174°; C6-O8-C9-C10 94°; O8-C9-C10-C11 -84° | 0.04 |
| 3 | C1-C2-C5-C6 178°; C2-C5-C6-O7 79°; C5-C6-O8-C9 176°; C6-O8-C9-C10 -77°; O8-C9-C10-C11 -145° | 0.62 |
| 4 | C1-C2-C5-C6 -175°; C2-C5-C6-O7 -77°; C5-C6-O8-C9 -179°; C6-O8-C9-C10 -95°; O8-C9-C10-C11 155° | 2.54 |
| 5 | C1-C2-C5-C6 -175°; C2-C5-C6-O7 -79°; C5-C6-O8-C9 -178°; C6-O8-C9-C10 177°; O8-C9-C10-C11 152° | 3.13 |

## CC(C)(C)CC(=O)OCC1CCC1

| conformer | shape | energy above the lowest (kJ/mol) |
| --- | --- | --- |
| 1 | C1-C2-C5-C6 66°; C2-C5-C6-O7 -75°; C5-C6-O8-C9 -177°; C6-O8-C9-C10 84°; O8-C9-C10-C11 67° | 0.00 |
| 2 | C1-C2-C5-C6 64°; C2-C5-C6-O7 -82°; C5-C6-O8-C9 -176°; C6-O8-C9-C10 172°; O8-C9-C10-C11 53° | 0.69 |
| 3 | C1-C2-C5-C6 -174°; C2-C5-C6-O7 -79°; C5-C6-O8-C9 -176°; C6-O8-C9-C10 172°; O8-C9-C10-C11 -68° | 1.03 |
| 4 | C1-C2-C5-C6 171°; C2-C5-C6-O7 -97°; C5-C6-O8-C9 -178°; C6-O8-C9-C10 79°; O8-C9-C10-C11 169° | 1.43 |
| 5 | C1-C2-C5-C6 -61°; C2-C5-C6-O7 0°; C5-C6-O8-C9 -180°; C6-O8-C9-C10 -180°; O8-C9-C10-C11 54° | 2.97 |

## CC(C)(C)CC(=O)OCC=O

| conformer | shape | energy above the lowest (kJ/mol) |
| --- | --- | --- |
| 1 | C1-C2-C5-C6 -56°; C2-C5-C6-O7 91°; C5-C6-O8-C9 176°; C6-O8-C9-C10 -74°; O8-C9-C10-O11 -3° | 0.00 |
| 2 | C1-C2-C5-C6 67°; C2-C5-C6-O7 -78°; C5-C6-O8-C9 -177°; C6-O8-C9-C10 -69°; O8-C9-C10-O11 178° | 3.72 |
| 3 | C1-C2-C5-C6 -55°; C2-C5-C6-O7 -77°; C5-C6-O8-C9 177°; C6-O8-C9-C10 -76°; O8-C9-C10-O11 -1° | 3.75 |
| 4 | C1-C2-C5-C6 -178°; C2-C5-C6-O7 -80°; C5-C6-O8-C9 179°; C6-O8-C9-C10 67°; O8-C9-C10-O11 -176° | 4.07 |
| 5 | C1-C2-C5-C6 67°; C2-C5-C6-O7 -27°; C5-C6-O8-C9 -177°; C6-O8-C9-C10 74°; O8-C9-C10-O11 1° | 4.15 |